Effects of one substituent (calculated, gas phase, 298.15 K, ±0.5 kcal/mol):

Bond dissociation enthalpy:

substituent: molecule; product; bond dissociation enthalpy (kcal/mol)
vinyl: C=CCNC(=O)c1ccccc1; C=C[CH]NC(=O)c1ccccc1 + [H]; 79.1
formyl: O=CCNC(=O)c1ccccc1; O=C[CH]NC(=O)c1ccccc1 + [H]; 79.5
acetyl: CC(=O)CNC(=O)c1ccccc1; CC(=O)[CH]NC(=O)c1ccccc1 + [H]; 81.2
ethynyl: C#CCNC(=O)c1ccccc1; C#C[CH]NC(=O)c1ccccc1 + [H]; 82.0
phenyl: O=C(NCc1ccccc1)c1ccccc1; O=C(N[CH]c1ccccc1)c1ccccc1 + [H]; 82.0
carboxy: O=C(O)CNC(=O)c1ccccc1; O=C(O)[CH]NC(=O)c1ccccc1 + [H]; 83.5
methoxycarbonyl: COC(=O)CNC(=O)c1ccccc1; COC(=O)[CH]NC(=O)c1ccccc1 + [H]; 83.9
cyano: N#CCNC(=O)c1ccccc1; N#C[CH]NC(=O)c1ccccc1 + [H]; 84.2
carbamoyl: NC(=O)CNC(=O)c1ccccc1; NC(=O)[CH]NC(=O)c1ccccc1 + [H]; 84.4
nitro: O=C(NC[N+](=O)[O-])c1ccccc1; O=C(N[CH][N+](=O)[O-])c1ccccc1 + [H]; 87.4
methylthio: CSCNC(=O)c1ccccc1; CS[CH]NC(=O)c1ccccc1 + [H]; 91.1
acetamido: CC(=O)NCNC(=O)c1ccccc1; CC(=O)N[CH]NC(=O)c1ccccc1 + [H]; 91.2
cyclopropyl: O=C(NCC1CC1)c1ccccc1; O=C(N[CH]C1CC1)c1ccccc1 + [H]; 91.8
aminomethyl: NCCNC(=O)c1ccccc1; NC[CH]NC(=O)c1ccccc1 + [H]; 91.8
mercapto: O=C(NCS)c1ccccc1; O=C(N[CH]S)c1ccccc1 + [H]; 91.9
methyl: CCNC(=O)c1ccccc1; C[CH]NC(=O)c1ccccc1 + [H]; 92.5
dimethylamino: CN(C)CNC(=O)c1ccccc1; CN(C)[CH]NC(=O)c1ccccc1 + [H]; 92.6
hydroxy: O=C(NCO)c1ccccc1; O=C(N[CH]O)c1ccccc1 + [H]; 92.7
methylsulfonyl: CS(=O)(=O)CNC(=O)c1ccccc1; CS(=O)(=O)[CH]NC(=O)c1ccccc1 + [H]; 92.9
ethyl: CCCNC(=O)c1ccccc1; CC[CH]NC(=O)c1ccccc1 + [H]; 92.9
benzyl: O=C(NCCc1ccccc1)c1ccccc1; O=C(N[CH]Cc1ccccc1)c1ccccc1 + [H]; 93.0
hydroxymethyl: O=C(NCCO)c1ccccc1; O=C(N[CH]CO)c1ccccc1 + [H]; 93.1
amino: NCNC(=O)c1ccccc1; N[CH]NC(=O)c1ccccc1 + [H]; 93.1
H: CNC(=O)c1ccccc1; [CH2]NC(=O)c1ccccc1 + [H]; 93.3
isopropyl: CC(C)CNC(=O)c1ccccc1; CC(C)[CH]NC(=O)c1ccccc1 + [H]; 93.5
tert-butyl: CC(C)(C)CNC(=O)c1ccccc1; CC(C)(C)[CH]NC(=O)c1ccccc1 + [H]; 94.1
methoxy: COCNC(=O)c1ccccc1; CO[CH]NC(=O)c1ccccc1 + [H]; 94.2
trifluoromethyl: O=C(NCC(F)(F)F)c1ccccc1; O=C(N[CH]C(F)(F)F)c1ccccc1 + [H]; 94.3
chloro: O=C(NCCl)c1ccccc1; O=C(N[CH]Cl)c1ccccc1 + [H]; 94.4
bromo: O=C(NCBr)c1ccccc1; O=C(N[CH]Br)c1ccccc1 + [H]; 95.4
acetoxy: CC(=O)OCNC(=O)c1ccccc1; CC(=O)O[CH]NC(=O)c1ccccc1 + [H]; 97.7
fluoro: O=C(NCF)c1ccccc1; O=C(N[CH]F)c1ccccc1 + [H]; 98.5

dimethylamino: CN(C)c1ccnc(Cl)c1; CN(C)c1c[c]nc(Cl)c1 + [H]; 108.1
isopropyl: CC(C)c1ccnc(Cl)c1; CC(C)c1c[c]nc(Cl)c1 + [H]; 108.2
tert-butyl: CC(C)(C)c1ccnc(Cl)c1; CC(C)(C)c1c[c]nc(Cl)c1 + [H]; 108.2
cyclopropyl: Clc1cc(C2CC2)ccn1; Clc1cc(C2CC2)c[c]n1 + [H]; 108.2
amino: Nc1ccnc(Cl)c1; Nc1c[c]nc(Cl)c1 + [H]; 108.3
methyl: Cc1ccnc(Cl)c1; Cc1c[c]nc(Cl)c1 + [H]; 108.3
ethyl: CCc1ccnc(Cl)c1; CCc1c[c]nc(Cl)c1 + [H]; 108.3
benzyl: Clc1cc(Cc2ccccc2)ccn1; Clc1cc(Cc2ccccc2)c[c]n1 + [H]; 108.3
aminomethyl: NCc1ccnc(Cl)c1; NCc1c[c]nc(Cl)c1 + [H]; 108.3
H: Clc1ccccn1; Clc1ccc[c]n1 + [H]; 108.3
methoxy: COc1ccnc(Cl)c1; COc1c[c]nc(Cl)c1 + [H]; 108.3
methylthio: CSc1ccnc(Cl)c1; CSc1c[c]nc(Cl)c1 + [H]; 108.3
mercapto: Sc1ccnc(Cl)c1; Sc1c[c]nc(Cl)c1 + [H]; 108.4
hydroxymethyl: OCc1ccnc(Cl)c1; OCc1c[c]nc(Cl)c1 + [H]; 108.4
phenyl: Clc1cc(-c2ccccc2)ccn1; Clc1cc(-c2ccccc2)c[c]n1 + [H]; 108.4
bromo: Clc1cc(Br)ccn1; Clc1cc(Br)c[c]n1 + [H]; 108.4
hydroxy: Oc1ccnc(Cl)c1; Oc1c[c]nc(Cl)c1 + [H]; 108.5
vinyl: C=Cc1ccnc(Cl)c1; C=Cc1c[c]nc(Cl)c1 + [H]; 108.5
chloro: Clc1ccnc(Cl)c1; Clc1c[c]nc(Cl)c1 + [H]; 108.6
acetamido: CC(=O)Nc1ccnc(Cl)c1; CC(=O)Nc1c[c]nc(Cl)c1 + [H]; 108.6
ethynyl: C#Cc1ccnc(Cl)c1; C#Cc1c[c]nc(Cl)c1 + [H]; 108.7
acetoxy: CC(=O)Oc1ccnc(Cl)c1; CC(=O)Oc1c[c]nc(Cl)c1 + [H]; 108.7
fluoro: Fc1ccnc(Cl)c1; Fc1c[c]nc(Cl)c1 + [H]; 108.7
acetyl: CC(=O)c1ccnc(Cl)c1; CC(=O)c1c[c]nc(Cl)c1 + [H]; 108.7
carbamoyl: NC(=O)c1ccnc(Cl)c1; NC(=O)c1c[c]nc(Cl)c1 + [H]; 108.7
methoxycarbonyl: COC(=O)c1ccnc(Cl)c1; COC(=O)c1c[c]nc(Cl)c1 + [H]; 108.8
methylsulfonyl: CS(=O)(=O)c1ccnc(Cl)c1; CS(=O)(=O)c1c[c]nc(Cl)c1 + [H]; 108.9
carboxy: O=C(O)c1ccnc(Cl)c1; O=C(O)c1c[c]nc(Cl)c1 + [H]; 108.9
formyl: O=Cc1ccnc(Cl)c1; O=Cc1c[c]nc(Cl)c1 + [H]; 109.0
trifluoromethyl: FC(F)(F)c1ccnc(Cl)c1; FC(F)(F)c1c[c]nc(Cl)c1 + [H]; 109.0
cyano: N#Cc1ccnc(Cl)c1; N#Cc1c[c]nc(Cl)c1 + [H]; 109.1
nitro: O=[N+]([O-])c1ccnc(Cl)c1; O=[N+]([O-])c1c[c]nc(Cl)c1 + [H]; 109.4

Deprotonation enthalpy:

substituent: molecule; product; deprotonation enthalpy (kcal/mol)
carbamoyl: CC(=O)OC(CCCO)C(N)=O; [CH2-]C(=O)OC(CCCO)C(N)=O; 352.9
nitro: CC(=O)OC(CCCO)[N+](=O)[O-]; [CH2-]C(=O)OC(CCCO)[N+](=O)[O-]; 356.4
dimethylphosphino: CC(=O)OC(CCCO)P(C)C; [CH2-]C(=O)OC(CCCO)P(C)C; 358.0
hydroxy: CC(=O)OC(O)CCCO; [CH2-]C(=O)OC(O)CCCO; 360.9
cyclopropyl: CC(=O)OC(CCCO)C1CC1; [CH2-]C(=O)OC(CCCO)C1CC1; 363.5
H: CC(=O)OCCCCO; [CH2-]C(=O)OCCCCO; 364.9